Calculated reaction energies (gas phase, 298.15 K, ±1.7 to 4 kJ/mol)

| reaction | type | ΔH (kJ/mol) | ΔG (kJ/mol) | log10 K |
| --- | --- | --- | --- | --- |
| C=C(C)C1CC1C=CC(C)(C)C + C=CC=C (1,3-butadiene) → C=C(C)C1CC1C1CC=CCC1C(C)(C)C | Diels-Alder reaction with 1,3-butadiene | -138.7 | -72.4 | 12.7 |
| C=C(C)C1CC1C=CC(C)(C)C + [H][H] (hydrogen) → C=C(C)CC(C)C=CC(C)(C)C | opening of the three-membered ring with hydrogen | -144.8 | -110.4 | 19.3 |
| C=C(C)C1CC1C=CC(C)(C)C + Br (hydrogen bromide) → C=C(C)C1CC1C(Br)CC(C)(C)C | addition of hydrogen bromide to the C=C bond | -63.8 | -15.5 | 2.7 |
| C=C(C)C1CC1C=CC(C)(C)C + Cl (hydrogen chloride) → C=C(C)C1CC1C(Cl)CC(C)(C)C | addition of hydrogen chloride to the C=C bond | -53.7 | -6.2 | 1.1 |
| O=C(CF)c1cccc(Cc2ccccc2)c1 + C (methane) → Cc1cccc(Cc2ccccc2)c1 + O=CCF | exchange of groups with methane | 39.9 | 25.1 | -4.4 |
| O=C(CF)c1cccc(Cc2ccccc2)c1 + CN (methylamine) → CN=C(CF)c1cccc(Cc2ccccc2)c1 + O (water) | imine formation with methylamine | 0.0 | 4.3 | -0.7 |
| O=C(CF)c1cccc(Cc2ccccc2)c1 + [H][H] (hydrogen) → OC(CF)c1cccc(Cc2ccccc2)c1 | hydrogenation of the C=O bond | -73.8 | -36.3 | 6.4 |
| O=C(CF)c1cccc(Cc2ccccc2)c1 + C#N (hydrogen cyanide) → N#CC(O)(CF)c1cccc(Cc2ccccc2)c1 | addition of hydrogen cyanide to the carbonyl group | -48.6 | 0.5 | -0.1 |
| BrCCCBr + C (methane) → CBr (bromomethane) + CCCBr | exchange of groups with methane | 18.6 | 10.2 | -1.8 |
| BrCCCBr + C (methane) → 2 CCBr (bromoethane) | exchange of groups with methane | 12.5 | 1.0 | -0.2 |
| BrCCCBr → C=CCBr + Br (hydrogen bromide) | loss of hydrogen bromide | 74.8 | 27.3 | -4.8 |
| BrCCCBr + ClCl (chlorine) → ClC(Br)CCBr + Cl (hydrogen chloride) | chlorination of a saturated carbon | -109.6 | -109.2 | 19.1 |
| C#CN1CCN=N1 + ClCl (chlorine) → C#CN1N=NCC1Cl + Cl (hydrogen chloride) | chlorination of a saturated carbon | -127.4 | -124.8 | 21.9 |
| C#CN1CCN=N1 + ClCl (chlorine) → C#CN1CC(Cl)N=N1 + Cl (hydrogen chloride) | chlorination of a saturated carbon | -114.5 | -112.6 | 19.7 |
| C#CN1CCN=N1 + [H][H] (hydrogen) → C=CN1CCN=N1 | hydrogenation of the C#C bond to C=C | -215.5 | -177.3 | 31.1 |
| CO[SiH2]CC(C)=O + CO (methanol) → CO[SiH2]CC(C)(O)OC | addition of methanol to the carbonyl group | -30.4 | 29.3 | -5.1 |
| CO[SiH2]CC(C)=O + C#N (hydrogen cyanide) → CO[SiH2]CC(C)(O)C#N | addition of hydrogen cyanide to the carbonyl group | -43.8 | 7.9 | -1.4 |
| CO[SiH2]CC(C)=O + ClCl (chlorine) → CC(=O)C[SiH2]OCCl + Cl (hydrogen chloride) | chlorination of a saturated carbon | -134.9 | -128.3 | 22.5 |
| CO[SiH2]CC(C)=O + O (water) → CO[SiH2]CC(C)(O)O | hydration of the carbonyl group | -24.1 | 29.0 | -5.1 |
| N#CC=CC1CC1O → N#CC=CC1C=C1 + O (water) | loss of water | 137.7 | 88.8 | -15.6 |
| N#CC=CC1CC1O + O (water) → N#CC(O)CC1CC1O | addition of water to the C=C bond | -24.3 | 24.9 | -4.4 |
| N#CC=CC1CC1O + Br (hydrogen bromide) → N#CCC(Br)C1CC1O | addition of hydrogen bromide to the C=C bond | -58.5 | -13.5 | 2.4 |
| N#CC=CC1CC1O → N#CC=CC1CC1=O + [H][H] (hydrogen) | loss of hydrogen from the alcohol | 130.0 | 91.7 | -16.1 |